# Geometry, computed (isolated molecules, Å, at the energy minimum)

19
C9H8O2
C 0.199 0.808 2.390
H -0.191 0.572 3.369
C 1.553 2.199 0.959
H 1.573 1.643 -1.122
C -0.020 -0.444 -1.182
O 0.256 -0.063 -2.303
C 1.202 1.420 -0.132
C -0.149 0.016 1.301
H -2.451 -1.389 -2.278
H 2.216 3.042 0.829
H -2.085 -3.121 -2.043
C 0.352 0.321 0.033
H 1.321 2.503 3.072
C -1.660 -2.136 -2.205
O -0.516 -2.538 -0.141
C -0.746 -1.794 -1.067
H -1.106 -2.099 -3.140
H -0.797 -0.835 1.439
C 1.050 1.894 2.222
SMILES: CC(=O)C(=O)c1ccccc1

33
C11H21N
C 1.308 0.520 2.387
H -0.962 1.895 -3.270
H -1.306 2.892 -0.449
C 1.045 -0.700 1.513
C 0.461 -2.478 -0.897
C -0.143 1.716 -2.575
C 0.402 0.658 -0.464
H 1.004 -1.885 -1.633
C 1.421 1.762 1.554
N -0.665 1.076 -1.382
H -0.911 0.009 1.090
H -2.485 2.070 -1.484
H 1.839 2.647 2.020
H 0.347 2.682 -2.381
H 0.016 -3.324 -1.422
H 0.802 -1.562 2.135
H 0.577 1.057 -3.058
H -2.105 1.413 0.105
H 1.166 0.205 -1.104
C 1.039 1.813 0.277
H 1.174 2.736 -0.276
C -0.622 -1.667 -0.192
H -0.739 -2.997 1.527
H 2.221 0.383 2.970
H 0.500 0.641 3.116
C -1.682 1.909 -0.766
C -1.396 -2.556 0.776
H 1.183 -2.878 -0.184
H -1.318 -1.305 -0.952
H -2.171 -1.992 1.296
C -0.080 -0.418 0.517
H 1.959 -0.947 0.965
H -1.877 -3.377 0.244
SMILES: CC(C)[C@H]1CCC=C[C@@H]1N(C)C

26
C11H13NO
C 1.760 -1.628 0.387
H 1.109 1.986 -1.079
C -0.166 -0.231 -0.081
C 0.915 -0.584 0.733
H 0.835 3.658 -0.598
H 2.594 -1.894 1.020
H -1.221 -0.702 -1.884
C 0.349 2.698 -0.759
O -2.662 -0.628 1.425
C -1.092 0.895 0.313
C 0.452 -2.008 -1.610
H -1.165 0.416 2.416
C -1.863 0.529 1.579
N 3.109 -4.293 -1.441
C -0.384 -0.960 -1.249
H 0.276 -2.568 -2.517
H -1.826 1.018 -0.488
H -2.551 1.336 1.828
H -1.078 2.971 0.828
H -0.362 2.816 -1.577
H 0.371 2.122 1.316
H -2.081 -1.367 1.228
H 1.103 -0.038 1.648
C -0.354 2.221 0.503
C 1.530 -2.343 -0.790
C 2.402 -3.422 -1.153
SMILES: CC[C@H](CO)c1ccc(C#N)cc1

38
C16H18N2O2
C -2.858 0.758 2.240
O -2.240 -2.621 2.008
O -0.888 -1.767 -2.918
H -1.888 0.583 2.704
C 5.327 -0.396 0.285
H -0.219 -2.433 1.981
H -3.101 -1.236 0.290
H -3.518 -0.055 2.538
C 0.242 0.564 -1.361
H -1.156 2.814 -1.434
H -1.179 0.924 -2.841
C 3.460 -0.892 -1.157
H 5.045 1.232 1.657
H -3.708 1.066 0.293
H -0.213 -0.739 0.490
C -1.159 0.809 -1.757
C 4.602 0.638 0.870
H 6.333 -0.607 0.617
H 3.005 -1.480 -1.942
C -1.777 1.940 0.301
C -2.731 0.833 0.727
C 1.385 0.402 -0.997
H -3.257 1.692 2.635
C -1.207 -2.105 1.630
N -1.126 -1.084 0.744
C -2.306 -0.510 0.116
H -0.789 1.761 0.751
C 2.726 0.145 -0.570
C -1.691 -1.662 -2.023
H -3.069 -0.093 -1.818
H 2.740 1.711 0.898
H -2.210 -2.550 -1.618
C 4.753 -1.158 -0.729
H 5.313 -1.961 -1.185
N -1.718 2.021 -1.157
H -2.139 2.897 0.678
C -2.092 -0.352 -1.393
C 3.308 0.909 0.447
SMILES: C[C@H]1CN[C@@H](C#Cc2ccccc2)[C@@H](C=O)[C@H]1NC=O